Tautomeric equilibria (calculated, gas phase, 298.15 K, ±0.4 kcal/mol):

tautomer A	tautomer B	ΔH (A to B) (kcal/mol)	ΔG (A to B) (kcal/mol)	B at equilibrium (%)
CSCC(=O)C[N+](=O)[O-]	CSCC(=O)C=[N+]([O-])O	5.4	6.6	<1
CSCC(=O)C[N+](=O)[O-]	CSCC(O)=C=[N+]([O-])O	45.3	44.9	<1
CSCC(=O)C[N+](=O)[O-]	CSCC(O)=C[N+](=O)[O-]	0.3	1.4	8
CSCC(=O)C[N+](=O)[O-]	CSC=C(O)C[N+](=O)[O-]	6.9	7.1	<1
CC(=O)NCB(O)O	CC(O)=NCB(O)O	14.0	13.5	<1
CC(=O)NCB(O)O	C=C(O)NCB(O)O	26.5	27.0	<1
CC(=O)OC#[N+][O-]	C=C(O)OC#[N+][O-]	26.0	25.8	<1
CC(=O)OC(C)OO	C=C(O)OC(C)OO	26.8	26.7	<1
CN(CC=O)N=O	CN(C=CO)N=O	2.2	3.0	<1
C#CC(O)C(=O)OCS	C#CC(O)=C(O)OCS	19.4	19.2	<1
C#CC(O)C(=O)OCS	C#CC(=O)C(O)OCS	12.6	12.5	<1
CCc1ncc(C)cn1	CC=C1N=CC(C)=CN1	24.4	24.4	<1
CSCOC(=O)C(N)O	CSCOC(O)=C(N)O	25.3	25.1	<1
CSCOC(=O)C(N)O	CSCOC(O)C(N)=O	-3.5	-3.5	>99
CSCOC(=O)C(N)O	CSCOC(O)C(=N)O	9.7	10.0	<1
CP(C)(=O)CC(=O)O	CP(C)(=O)C=C(O)O	10.9	11.4	<1
CC1CC(=O)N(C)C1	CC1C=C(O)N(C)C1	28.2	28.6	<1
N#Cc1cc(N)[nH]n1	N#CC1=NN=C(N)C1	14.0	14.2	<1
N#Cc1cc(N)[nH]n1	N#Cc1cc(N)n[nH]1	-1.5	-1.2	89
N#Cc1cc(N)[nH]n1	N#Cc1cc(=N)[nH][nH]1	22.5	23.1	<1
N#Cc1cc(N)[nH]n1	N#CC1=NNC(=N)C1	14.3	14.1	<1
O=CCC(O)=C[N+](=O)[O-]	O=CCC(O)=C=[N+]([O-])O	45.6	44.0	<1
O=CCC(O)=C[N+](=O)[O-]	O=CC=C(O)C=[N+]([O-])O	3.2	4.0	<1
O=CCC(O)=C[N+](=O)[O-]	O=CC=C(O)C[N+](=O)[O-]	-3.2	-2.9	>99
O=CCC(O)=C[N+](=O)[O-]	O=[N+]([O-])C=C(O)C=CO	-1.3	-0.1	55